Proton affinities of NC(NC(=O)c1ccccc1)C(F)(F)F, calculated (gas phase, 298.15 K, ±0.03 eV):

| ion formed | atom | proton affinity (eV) |
| --- | --- | --- |
| NC(NC(=[OH+])c1ccccc1)C(F)(F)F | O | 9.387 |
| [NH3+]C(NC(=O)c1ccccc1)C(F)(F)F | N | 9.275 |